Computed conformers (gas phase, atoms numbered as in the SMILES, hydrogens last, ±0.1 kcal/mol)

FC(F)(F)NC(=S)NC(F)(F)F:

| conformer | shape | energy above the lowest (kcal/mol) |
| --- | --- | --- |
| 1 | F1-C2-N5-C6 68°; C2-N5-C6-S7 151°; N5-C6-N8-C9 -179°; C6-N8-C9-F10 62° | 0.00 |
| 2 | F1-C2-N5-C6 -63°; C2-N5-C6-S7 2°; N5-C6-N8-C9 -178°; C6-N8-C9-F10 60° | 3.56 |
| 3 | F1-C2-N5-C6 -143°; C2-N5-C6-S7 141°; N5-C6-N8-C9 -39°; C6-N8-C9-F10 -23° | 4.76 |
| 4 | F1-C2-N5-C6 -68°; C2-N5-C6-S7 -120°; N5-C6-N8-C9 61°; C6-N8-C9-F10 -69° | 5.84 |

COc1ccc(CC(=N)OC[N+](=O)[O-])cc1:

| conformer | shape | energy above the lowest (kcal/mol) |
| --- | --- | --- |
| 1 | C1-O2-C3-C4 -180°; C5-C6-C7-C8 -81°; C6-C7-C8-N9 0°; C7-C8-O10-C11 -174°; C8-O10-C11-N12 77° | 0.00 |
| 2 | C1-O2-C3-C4 0°; C5-C6-C7-C8 92°; C6-C7-C8-N9 0°; C7-C8-O10-C11 -175°; C8-O10-C11-N12 76° | 0.01 |
| 3 | C1-O2-C3-C4 180°; C5-C6-C7-C8 -74°; C6-C7-C8-N9 113°; C7-C8-O10-C11 -179°; C8-O10-C11-N12 78° | 1.93 |

CN([C@@H]1[C@@H](OCF)CSC[C@@H]1S(C)(=O)=O)C1(F)CCC1:

| conformer | shape | energy above the lowest (kcal/mol) |
| --- | --- | --- |
| 1 | C1-N2-C3-C4 22°; C3-C4-O5-C6 -147°; C4-O5-C6-F7 -74°; C10-C11-S12-C13 146°; C1-N2-C16-F17 -62° | 0.00 |
| 2 | C1-N2-C3-C4 50°; C3-C4-O5-C6 -89°; C4-O5-C6-F7 175°; C10-C11-S12-C13 -58°; C1-N2-C16-F17 -66°; N2 on C3 axial; O5 on C4 axial; S12 on C11 equatorial | 0.22 |
| 3 | C1-N2-C3-C4 169°; C3-C4-O5-C6 -65°; C4-O5-C6-F7 90°; C10-C11-S12-C13 95°; C1-N2-C16-F17 75°; N2 on C3 axial; O5 on C4 axial; S12 on C11 equatorial | 0.22 |
| 4 | C1-N2-C3-C4 86°; C3-C4-O5-C6 -124°; C4-O5-C6-F7 -71°; C10-C11-S12-C13 2°; C1-N2-C16-F17 70° | 1.61 |
| 5 | C1-N2-C3-C4 -149°; C3-C4-O5-C6 -94°; C4-O5-C6-F7 -73°; C10-C11-S12-C13 33°; C1-N2-C16-F17 72° | 3.62 |

CN[C@@H]1C[C@@H](O)C[C@H]1Cl:

| conformer | shape | energy above the lowest (kcal/mol) |
| --- | --- | --- |
| 1 | C1-N2-C3-C4 -166°; C4-C5-O6-H18 64° | 0.00 |
| 2 | C1-N2-C3-C4 -72°; C4-C5-O6-H18 177° | 0.74 |
| 3 | C1-N2-C3-C4 -75°; C4-C5-O6-H18 62° | 0.85 |
| 4 | C1-N2-C3-C4 -71°; C4-C5-O6-H18 63° | 1.35 |
| 5 | C1-N2-C3-C4 -167°; C4-C5-O6-H18 -174° | 1.66 |